Computed bonds broken and formed (isolated molecules, 298.15 K, bond dissociation enthalpies in kcal/mol, ±0.5 kcal/mol)

CCOCc1ccc(Cl)cc1 + Br → Clc1ccc(CBr)cc1 + CCO
Broken: C-O in CCOCc1ccc(Cl)cc1 72.9, Br-H in Br 87.2
Formed: C-Br in Clc1ccc(CBr)cc1 58.0, O-H in CCO 104.8
ΔH = 160.1 - 162.8 = -2.7 kcal/mol